**Vibrations, calculated (isolated molecules, harmonic)**

N#CCC[C@@H](CO)c1ccc(N)cc1, C11H14N2O

Harmonic vibrations (cm^-1): 27, 36, 66, 74, 135, 161, 167, 198, 242, 289, 332, 337, 366, 371, 388, 417, 423, 491, 529, 552, 591, 616, 651, 710, 747, 820, 834, 844, 848, 880, 954, 958, 975, 1008, 1031, 1044, 1083, 1090, 1110, 1112, 1146, 1198, 1201, 1209, 1231, 1254, 1310, 1313, 1326, 1356, 1364, 1377, 1390, 1404, 1431, 1475, 1478, 1492, 1516, 1559, 1631, 1657, 1675, 2295, 2992, 3040, 3049, 3063, 3088, 3095, 3113, 3162, 3171, 3180, 3187, 3569, 3673, 3807
Zero-point energy: 616 kJ/mol
Entropy at 298.15 K (vibrations below 60 cm^-1 counted as 60): 491.3 J/(mol K)
Rotational constants (GHz): 0.890, 0.469, 0.377

CC(=O)O[C@@H]1CCC[C@@H](OC(C)=O)C1, C10H16O4

Harmonic vibrations (cm^-1): 37, 42, 49, 72, 76, 91, 111, 125, 203, 223, 259, 284, 331, 354, 408, 440, 468, 500, 512, 607, 612, 639, 651, 696, 815, 843, 866, 901, 914, 933, 945, 987, 995, 1031, 1048, 1058, 1072, 1073, 1077, 1090, 1121, 1161, 1180, 1237, 1268, 1281, 1290, 1295, 1332, 1350, 1368, 1380, 1393, 1394, 1406, 1410, 1420, 1424, 1480, 1481, 1482, 1488, 1488, 1490, 1500, 1510, 1795, 1796, 3027, 3036, 3048, 3049, 3065, 3066, 3085, 3092, 3098, 3099, 3105, 3116, 3140, 3140, 3181, 3181
Zero-point energy: 671 kJ/mol
Entropy at 298.15 K (vibrations below 60 cm^-1 counted as 60): 514.5 J/(mol K)
Rotational constants (GHz): 1.030, 0.402, 0.346

C=COCC[C@@]1(OC)O[C@@H](CC)CS[C@@H]2[C@H](OCC)CCC[C@@H]21, C18H32O4S

Harmonic vibrations (cm^-1): 21, 38, 51, 56, 58, 67, 70, 90, 113, 120, 138, 147, 155, 166, 189, 196, 213, 215, 229, 232, 248, 256, 262, 273, 290, 305, 315, 318, 359, 377, 410, 416, 460, 472, 497, 521, 539, 569, 583, 644, 658, 685, 707, 712, 732, 775, 800, 826, 829, 844, 850, 859, 879, 894, 909, 917, 930, 947, 970, 971, 986, 990, 1030, 1041, 1059, 1062, 1082, 1088, 1100, 1103, 1113, 1119, 1131, 1136, 1153, 1160, 1163, 1178, 1186, 1189, 1192, 1200, 1223, 1231, 1238, 1242, 1251, 1272, 1288, 1303, 1312, 1319, 1328, 1334, 1340, 1346, 1347, 1364, 1381, 1383, 1388, 1392, 1397, 1400, 1404, 1410, 1412, 1420, 1436, 1446, 1447, 1465, 1471, 1474, 1486, 1488, 1491, 1492, 1500, 1503, 1508, 1511, 1518, 1519, 1525, 1531, 1698, 2959, 2986, 2991, 3016, 3019, 3025, 3030, 3033, 3045, 3045, 3046, 3052, 3054, 3058, 3064, 3072, 3076, 3078, 3079, 3095, 3102, 3112, 3112, 3113, 3116, 3125, 3133, 3134, 3142, 3147, 3173, 3273
Zero-point energy: 1277 kJ/mol
Entropy at 298.15 K (vibrations below 60 cm^-1 counted as 60): 704.7 J/(mol K)
Rotational constants (GHz): 0.286, 0.213, 0.195

C=COCC[C@@]1(OC)O[C@@H](CC)CS[C@H]2[C@@H](OCC)CCC[C@@H]21, C18H32O4S

Harmonic vibrations (cm^-1): 25, 32, 34, 47, 55, 64, 72, 83, 104, 128, 139, 146, 162, 181, 192, 202, 211, 228, 240, 247, 251, 260, 272, 278, 287, 305, 314, 348, 366, 386, 396, 435, 448, 461, 481, 496, 542, 563, 598, 633, 642, 695, 714, 748, 765, 774, 804, 823, 828, 831, 858, 868, 879, 901, 907, 937, 943, 952, 976, 990, 992, 1000, 1010, 1027, 1048, 1061, 1073, 1081, 1082, 1095, 1109, 1115, 1132, 1144, 1147, 1159, 1161, 1180, 1185, 1189, 1192, 1203, 1215, 1226, 1244, 1247, 1252, 1265, 1276, 1286, 1298, 1306, 1309, 1328, 1334, 1341, 1354, 1355, 1362, 1375, 1382, 1387, 1391, 1397, 1406, 1408, 1409, 1422, 1424, 1445, 1453, 1454, 1472, 1481, 1484, 1491, 1494, 1495, 1506, 1508, 1510, 1512, 1516, 1517, 1524, 1531, 1679, 2988, 3004, 3015, 3018, 3018, 3022, 3023, 3029, 3037, 3038, 3040, 3047, 3056, 3060, 3073, 3074, 3080, 3084, 3088, 3092, 3095, 3111, 3114, 3120, 3128, 3129, 3130, 3134, 3156, 3181, 3201, 3276
Zero-point energy: 1278 kJ/mol
Entropy at 298.15 K (vibrations below 60 cm^-1 counted as 60): 703.3 J/(mol K)
Rotational constants (GHz): 0.245, 0.213, 0.171

C=COCC[C@@]1(OC)O[C@H](CC)CS[C@@H]2[C@@H](OCC)CCC[C@H]21, C18H32O4S

Harmonic vibrations (cm^-1): 24, 27, 37, 44, 45, 64, 68, 82, 89, 98, 110, 142, 150, 161, 174, 179, 192, 216, 220, 230, 248, 255, 262, 282, 295, 301, 318, 343, 359, 373, 405, 420, 426, 450, 490, 500, 509, 536, 554, 570, 633, 684, 706, 747, 770, 791, 802, 813, 825, 845, 855, 860, 885, 901, 903, 928, 940, 959, 971, 975, 983, 992, 1041, 1056, 1072, 1076, 1092, 1096, 1108, 1111, 1116, 1121, 1132, 1141, 1152, 1160, 1162, 1166, 1176, 1184, 1189, 1205, 1220, 1224, 1234, 1238, 1250, 1255, 1268, 1296, 1304, 1307, 1309, 1326, 1330, 1340, 1341, 1355, 1365, 1374, 1377, 1382, 1386, 1388, 1390, 1405, 1408, 1418, 1420, 1444, 1449, 1452, 1475, 1486, 1487, 1491, 1493, 1498, 1501, 1503, 1508, 1509, 1516, 1526, 1529, 1532, 1699, 2979, 2990, 3017, 3018, 3019, 3024, 3029, 3030, 3034, 3034, 3042, 3044, 3047, 3049, 3049, 3065, 3079, 3082, 3085, 3086, 3104, 3106, 3117, 3120, 3127, 3129, 3132, 3135, 3140, 3147, 3176, 3275
Zero-point energy: 1275 kJ/mol
Entropy at 298.15 K (vibrations below 60 cm^-1 counted as 60): 719.2 J/(mol K)
Rotational constants (GHz): 0.282, 0.147, 0.140

O=S(=O)(c1ccccc1)[C@@H]1CCOCC[C@H]1SCc1nnn[nH]1, C14H18N4O3S2

Harmonic vibrations (cm^-1): 21, 35, 50, 65, 73, 84, 102, 116, 127, 156, 182, 188, 209, 222, 255, 260, 278, 315, 329, 341, 359, 376, 401, 411, 418, 448, 458, 521, 545, 593, 604, 621, 650, 704, 708, 712, 743, 763, 767, 774, 778, 809, 844, 855, 867, 884, 890, 954, 971, 994, 1001, 1010, 1015, 1020, 1032, 1044, 1058, 1069, 1081, 1092, 1102, 1109, 1113, 1117, 1156, 1162, 1176, 1179, 1183, 1200, 1216, 1231, 1251, 1262, 1278, 1289, 1317, 1323, 1327, 1343, 1344, 1354, 1366, 1383, 1386, 1396, 1403, 1430, 1459, 1468, 1475, 1480, 1490, 1502, 1510, 1515, 1590, 1630, 1635, 3000, 3008, 3037, 3038, 3056, 3067, 3078, 3089, 3106, 3107, 3114, 3136, 3192, 3200, 3206, 3213, 3218, 3503
Zero-point energy: 854 kJ/mol
Entropy at 298.15 K (vibrations below 60 cm^-1 counted as 60): 618.8 J/(mol K)
Rotational constants (GHz): 0.286, 0.207, 0.162